# Geometry of C#C/C=C/C(=O)CCO, C7H8O2 (calculated, gas phase, Å, at the energy minimum)

Rotational constants (GHz): 6.741, 0.609, 0.577

17
C7H8O2
C -0.3645 -0.2384 0.0408
H -2.9904 -0.3530 0.2345
H -1.0084 1.0597 -1.5013
H 4.9496 1.3493 2.3598
H -2.2042 -1.7502 -1.3606
C -2.2920 -0.6721 -1.5183
H 1.0217 -0.3823 2.2623
C 1.5772 0.1350 1.4892
H -2.6467 -0.5080 -2.5337
C -0.9345 -0.0192 -1.3382
H 1.5094 0.8026 -0.5164
O -0.9929 -0.8152 0.9111
C 3.9795 1.0017 2.1044
C 2.8769 0.6094 1.8062
H -0.2155 -0.3956 -2.0720
C 0.9983 0.2922 0.2888
O -3.2635 -0.1159 -0.6567